## Computed acidities of C#Cc1ccc(B(O)O)c2[nH]ncc12 (isolated molecules, 298.15 K, ±2 kJ/mol)

{"ion_formed": "C#Cc1ccc(B([O-])O)c2[nH]ncc12", "atom": "O", "deprotonation_enthalpy_kj_per_mol": 1403}
{"ion_formed": "C#Cc1ccc(B(O)O)c2[n-]ncc12", "atom": "N", "deprotonation_enthalpy_kj_per_mol": 1470}
{"ion_formed": "[C-]#Cc1ccc(B(O)O)c2[nH]ncc12", "atom": "C", "deprotonation_enthalpy_kj_per_mol": 1533}